**Electron affinities of radicals, calculated (gas phase, 298.15 K, machine-learned potential, ±0.5 kcal/mol)**

| radical | anion | electron affinity (kcal/mol) |
| --- | --- | --- |
| C#CCNC(=O)[CH]CC | C#CCNC(=O)[CH-]CC | 36.3 |
| C#CCNC(=O)[CH]C1CC1 | C#CCNC(=O)[CH-]C1CC1 | 36.5 |
| C#CCNC(=O)[CH]F | C#CCNC(=O)[CH-]F | 37.0 |
| C#CCNC(=O)[CH]NC(C)=O | C#CCNC(=O)[CH-]NC(C)=O | 37.1 |
| C#CCNC(=O)[CH]Cl | C#CCNC(=O)[CH-]Cl | 43.3 |
| C#CCNC(=O)[CH]CO | C#CCNC(=O)[CH-]CO | 45.0 |
| C#CCNC(=O)[CH]Br | C#CCNC(=O)[CH-]Br | 45.6 |
| C#CCNC(=O)CNC([CH2])=O | C#CCNC(=O)CNC([CH2-])=O | 48.7 |
| C#CCNC(=O)CC([CH2])=O | C#CCNC(=O)CC([CH2-])=O | 60.0 |
| C#CCNC(=O)[CH]C(F)(F)F | C#CCNC(=O)[CH-]C(F)(F)F | 60.0 |
| C#CCNC(=O)[CH]C#N | C#CCNC(=O)[CH-]C#N | 64.0 |
| C#CCNC(=O)[CH]C(C)=O | C#CCNC(=O)[CH-]C(C)=O | 66.6 |
| C#CCNC(=O)[CH]C(=O)O | C#CCNC(=O)[CH-]C(=O)O | 68.6 |
| C#CC[N]C(=O)CCC | C#CC[N-]C(=O)CCC | 68.6 |
| C#CCNC(=O)[CH]C=O | C#CCNC(=O)[CH-]C=O | 68.9 |
| C#CC[N]C(=O)CC1CC1 | C#CC[N-]C(=O)CC1CC1 | 69.2 |
| C#CC[N]C(=O)CF | C#CC[N-]C(=O)CF | 75.1 |
| C#CC[N]C(=O)CC(C)=O | C#CC[N-]C(=O)CC(C)=O | 75.3 |
| C#CC[N]C(=O)CCl | C#CC[N-]C(=O)CCl | 75.7 |
| C#CC[N]C(=O)CBr | C#CC[N-]C(=O)CBr | 75.9 |
| C#CCNC(=O)C[N]C(C)=O | C#CCNC(=O)C[N-]C(C)=O | 76.5 |
| [C]#CCNC(=O)CC1CC1 | [C-]#CCNC(=O)CC1CC1 | 77.2 |
| C#CC[N]C(=O)CCO | C#CC[N-]C(=O)CCO | 77.7 |
| [C]#CCNC(=O)CCC | [C-]#CCNC(=O)CCC | 77.7 |
| C#CC[N]C(=O)CC(F)(F)F | C#CC[N-]C(=O)CC(F)(F)F | 78.6 |
| C#CC[N]C(=O)CC=O | C#CC[N-]C(=O)CC=O | 78.7 |
| [C]#CCNC(=O)CF | [C-]#CCNC(=O)CF | 78.8 |
| [C]#CCNC(=O)CCl | [C-]#CCNC(=O)CCl | 79.3 |
| [C]#CCNC(=O)CBr | [C-]#CCNC(=O)CBr | 79.6 |
| C#CC[N]C(=O)CNC(C)=O | C#CC[N-]C(=O)CNC(C)=O | 80.3 |
| [C]#CCNC(=O)CC=O | [C-]#CCNC(=O)CC=O | 80.5 |
| [C]#CCNC(=O)CNC(C)=O | [C-]#CCNC(=O)CNC(C)=O | 80.8 |
| [C]#CCNC(=O)CC(F)(F)F | [C-]#CCNC(=O)CC(F)(F)F | 80.9 |
| [C]#CCNC(=O)CC(C)=O | [C-]#CCNC(=O)CC(C)=O | 81.1 |
| [C]#CCNC(=O)CCO | [C-]#CCNC(=O)CCO | 81.5 |
| C#CC[N]C(=O)CC#N | C#CC[N-]C(=O)CC#N | 82.5 |
| [C]#CCNC(=O)CC#N | [C-]#CCNC(=O)CC#N | 82.7 |
| [C]#CCNC(=O)CC(=O)O | [C-]#CCNC(=O)CC(=O)O | 87.0 |
| C#CC[N]C(=O)CC(=O)O | C#CC[N-]C(=O)CC(=O)O | 92.7 |
| C#CCNC(=O)CC([O])=O | C#CCNC(=O)CC(=O)[O-] | 96.3 |